**Deprotonation enthalpies, calculated (isolated molecules, 298.15 K, machine-learned potential, ±2 kJ/mol)**

**CS(=O)(=O)C1CCCC1N**

{"ion_formed": "[CH2-]S(=O)(=O)C1CCCC1N", "atom": "C", "deprotonation_enthalpy_kj_per_mol": 1520.3}
{"ion_formed": "CS(=O)(=O)[C-]1CCCC1N", "atom": "C", "deprotonation_enthalpy_kj_per_mol": 1528.9}
{"ion_formed": "CS(=O)(=O)C1CCCC1[NH-]", "atom": "N", "deprotonation_enthalpy_kj_per_mol": 1573.8}

**N#CC1CCCCS1**

{"ion_formed": "N#C[C-]1CCCCS1", "atom": "C", "deprotonation_enthalpy_kj_per_mol": 1514.2}